Molecules relaxed and distorted, computed positions (Å). Atoms in the order of the SMILES, hydrogens last

## C=C[C@H](O/C=C/SC)c1cccs1

Relaxed:
| atom | x (Å) | y (Å) | z (Å) |
| --- | --- | --- | --- |
| C1 | -2.00 | 2.73 | -1.95 |
| C2 | -1.83 | 2.14 | -0.78 |
| C3 | -1.07 | 0.86 | -0.61 |
| O4 | -1.96 | -0.06 | 0.02 |
| C5 | -1.60 | -1.36 | 0.05 |
| C6 | -0.49 | -1.92 | -0.45 |
| S7 | -0.31 | -3.66 | -0.39 |
| C8 | 1.10 | -3.78 | 0.73 |
| C9 | 0.17 | 1.06 | 0.22 |
| C10 | 1.45 | 1.24 | -0.23 |
| C11 | 2.37 | 1.47 | 0.83 |
| C12 | 1.77 | 1.45 | 2.06 |
| S13 | 0.09 | 1.17 | 1.93 |
| H14 | -1.60 | 2.30 | -2.86 |
| H15 | -2.54 | 3.66 | -2.04 |
| H16 | -2.24 | 2.57 | 0.13 |
| H17 | -0.78 | 0.48 | -1.59 |
| H18 | -2.35 | -1.96 | 0.54 |
| H19 | 0.29 | -1.34 | -0.92 |
| H20 | 1.35 | -4.84 | 0.82 |
| H21 | 1.96 | -3.24 | 0.33 |
| H22 | 0.84 | -3.39 | 1.71 |
| H23 | 1.72 | 1.22 | -1.27 |
| H24 | 3.43 | 1.63 | 0.69 |
| H25 | 2.22 | 1.58 | 3.02 |

1.19 eV higher:
| atom | x (Å) | y (Å) | z (Å) |
| --- | --- | --- | --- |
| C1 | -2.01 | 2.72 | -1.95 |
| C2 | -1.85 | 2.16 | -0.79 |
| C3 | -1.02 | 0.88 | -0.61 |
| O4 | -1.93 | -0.03 | 0.03 |
| C5 | -1.59 | -1.38 | 0.01 |
| C6 | -0.49 | -1.98 | -0.45 |
| S7 | -0.30 | -3.62 | -0.44 |
| C8 | 1.19 | -3.75 | 0.75 |
| C9 | 0.10 | 1.05 | 0.26 |
| C10 | 1.49 | 1.26 | -0.25 |
| C11 | 2.38 | 1.48 | 0.84 |
| C12 | 1.76 | 1.41 | 2.07 |
| S13 | 0.06 | 1.11 | 2.00 |
| H14 | -1.59 | 2.32 | -2.85 |
| H15 | -2.56 | 3.66 | -2.06 |
| H16 | -2.20 | 2.54 | 0.17 |
| H17 | -0.81 | 0.60 | -1.54 |
| H18 | -2.34 | -1.94 | 0.56 |
| H19 | 0.23 | -1.34 | -0.91 |
| H20 | 1.36 | -4.86 | 0.84 |
| H21 | 2.04 | -3.24 | 0.34 |
| H22 | 0.89 | -3.41 | 1.71 |
| H23 | 1.74 | 1.28 | -1.34 |
| H24 | 3.44 | 1.62 | 0.74 |
| H25 | 2.26 | 1.58 | 3.04 |

## O=C(/C=C(/O)c1ccncc1)CBr

0.53 eV higher:
| atom | x (Å) | y (Å) | z (Å) |
| --- | --- | --- | --- |
| O1 | 0.71 | 1.72 | 0.75 |
| C2 | 1.57 | 0.91 | 0.95 |
| C3 | 1.70 | -0.44 | 0.35 |
| C4 | 0.65 | -1.00 | -0.36 |
| O5 | 0.98 | -2.17 | -1.03 |
| C6 | -0.69 | -0.46 | -0.60 |
| C7 | -1.20 | -0.38 | -1.89 |
| C8 | -2.51 | 0.03 | -2.10 |
| N9 | -3.34 | 0.36 | -1.12 |
| C10 | -2.79 | 0.26 | 0.18 |
| C11 | -1.54 | -0.17 | 0.46 |
| C12 | 2.79 | 1.32 | 1.78 |
| Br13 | 2.87 | 0.12 | 3.37 |
| H14 | 2.58 | -0.96 | 0.48 |
| H15 | 0.17 | -2.51 | -1.37 |
| H16 | -0.64 | -0.63 | -2.80 |
| H17 | -2.93 | 0.11 | -3.02 |
| H18 | -3.50 | 0.51 | 0.96 |
| H19 | -1.19 | -0.17 | 1.47 |
| H20 | 3.71 | 1.17 | 1.30 |
| H21 | 2.63 | 2.33 | 2.19 |

Relaxed:
| atom | x (Å) | y (Å) | z (Å) |
| --- | --- | --- | --- |
| O1 | 0.69 | 1.73 | 0.78 |
| C2 | 1.59 | 0.92 | 0.95 |
| C3 | 1.66 | -0.41 | 0.34 |
| C4 | 0.68 | -0.98 | -0.39 |
| O5 | 0.96 | -2.16 | -0.99 |
| C6 | -0.69 | -0.47 | -0.61 |
| C7 | -1.20 | -0.39 | -1.90 |
| C8 | -2.52 | 0.03 | -2.07 |
| N9 | -3.33 | 0.34 | -1.07 |
| C10 | -2.83 | 0.25 | 0.17 |
| C11 | -1.53 | -0.14 | 0.45 |
| C12 | 2.77 | 1.31 | 1.81 |
| Br13 | 2.88 | 0.12 | 3.35 |
| H14 | 2.58 | -0.97 | 0.46 |
| H15 | 0.14 | -2.51 | -1.37 |
| H16 | -0.59 | -0.62 | -2.76 |
| H17 | -2.93 | 0.11 | -3.07 |
| H18 | -3.51 | 0.50 | 0.98 |
| H19 | -1.17 | -0.19 | 1.47 |
| H20 | 3.71 | 1.20 | 1.28 |
| H21 | 2.64 | 2.31 | 2.19 |